## Computed conformers (gas phase, atoms numbered as in the SMILES, hydrogens last, ±0.4 kJ/mol)

### CC[Si](C)(C)c1nc2c(N(C)C)[nH]nc2cc1Cl

| conformer | shape | ΔE (kJ/mol) |
| --- | --- | --- |
| 1 | C1-C2-Si3-C4 166°; C2-Si3-C6-N7 -121°; C8-C9-N10-C11 173° | 0.0 |
| 2 | C1-C2-Si3-C4 166°; C2-Si3-C6-N7 -122°; C8-C9-N10-C11 -33° | 0.2 |
| 3 | C1-C2-Si3-C4 -62°; C2-Si3-C6-N7 117°; C8-C9-N10-C11 173° | 2.2 |
| 4 | C1-C2-Si3-C4 -59°; C2-Si3-C6-N7 1°; C8-C9-N10-C11 172° | 2.4 |

### CC[Si](C)(C)c1ncn([Si](C)(C)C)c1C(C)(C)C

| conformer | shape | ΔE (kJ/mol) |
| --- | --- | --- |
| 1 | C1-C2-Si3-C4 -180°; C2-Si3-C6-N7 -116°; C8-N9-Si10-C11 14°; N9-C14-C15-C16 -159° | 0.0 |
| 2 | C1-C2-Si3-C4 -52°; C2-Si3-C6-N7 3°; C8-N9-Si10-C11 14°; N9-C14-C15-C16 -163° | 0.8 |
| 3 | C1-C2-Si3-C4 -61°; C2-Si3-C6-N7 117°; C8-N9-Si10-C11 -14°; N9-C14-C15-C16 159° | 2.3 |
| 4 | C1-C2-Si3-C4 55°; C2-Si3-C6-N7 104°; C8-N9-Si10-C11 123°; N9-C14-C15-C16 -149° | 3.0 |

### CC[Si](C)(C)n1nnc(O[C@@H](C)/C=N\O)n1

| conformer | shape | ΔE (kJ/mol) |
| --- | --- | --- |
| 1 | C1-C2-Si3-C4 -56°; C2-Si3-N6-N7 -149°; N8-C9-O10-C11 175°; C9-O10-C11-C12 169°; O10-C11-C13-N14 161° | 0.0 |
| 2 | C1-C2-Si3-C4 -178°; C2-Si3-N6-N7 15°; N8-C9-O10-C11 179°; C9-O10-C11-C12 167°; O10-C11-C13-N14 162° | 0.5 |
| 3 | C1-C2-Si3-C4 179°; C2-Si3-N6-N7 23°; N8-C9-O10-C11 180°; C9-O10-C11-C12 167°; O10-C11-C13-N14 162° | 0.6 |
| 4 | C1-C2-Si3-C4 -69°; C2-Si3-N6-N7 125°; N8-C9-O10-C11 179°; C9-O10-C11-C12 168°; O10-C11-C13-N14 162° | 2.3 |
| 5 | C1-C2-Si3-C4 -64°; C2-Si3-N6-N7 9°; N8-C9-O10-C11 180°; C9-O10-C11-C12 167°; O10-C11-C13-N14 162° | 2.7 |

### CC[Si](C)(C)n1nnc2c([Si](C)(C)C)cccc21

| conformer | shape | ΔE (kJ/mol) |
| --- | --- | --- |
| 1 | C1-C2-Si3-C4 -173°; C2-Si3-N6-N7 120°; C9-C10-Si11-C12 60° | 0.0 |
| 2 | C1-C2-Si3-C4 175°; C2-Si3-N6-N7 -4°; C9-C10-Si11-C12 -180° | 1.0 |
| 3 | C1-C2-Si3-C4 63°; C2-Si3-N6-N7 119°; C9-C10-Si11-C12 61° | 2.6 |
| 4 | C1-C2-Si3-C4 63°; C2-Si3-N6-N7 0°; C9-C10-Si11-C12 -180° | 3.0 |

### CC[Si@@](C)(CC(=O)C1CCCCC1)c1ccccc1Cl

| conformer | shape | ΔE (kJ/mol) |
| --- | --- | --- |
| 1 | C1-C2-Si3-C4 76°; C2-Si3-C5-C6 -173°; Si3-C5-C6-O7 63°; C5-C6-C8-C9 62°; C2-Si3-C14-C15 130°; C6 on C8 equatorial | 0.0 |
| 2 | C1-C2-Si3-C4 70°; C2-Si3-C5-C6 -70°; Si3-C5-C6-O7 77°; C5-C6-C8-C9 157°; C2-Si3-C14-C15 119°; C6 on C8 equatorial | 3.3 |
| 3 | C1-C2-Si3-C4 -56°; C2-Si3-C5-C6 -94°; Si3-C5-C6-O7 86°; C5-C6-C8-C9 153°; C2-Si3-C14-C15 116°; C6 on C8 equatorial | 5.0 |
| 4 | C1-C2-Si3-C4 68°; C2-Si3-C5-C6 -85°; Si3-C5-C6-O7 54°; C5-C6-C8-C9 68°; C2-Si3-C14-C15 117°; C6 on C8 equatorial | 5.8 |
| 5 | C1-C2-Si3-C4 -29°; C2-Si3-C5-C6 -59°; Si3-C5-C6-O7 86°; C5-C6-C8-C9 150°; C2-Si3-C14-C15 -117°; C6 on C8 equatorial | 6.3 |

### CC[Si@@](C)(CC(=O)O)[C@@]12Cc3[nH]nnc3C[C@@H]1SCC[C@@H](F)C2

| conformer | shape | ΔE (kJ/mol) |
| --- | --- | --- |
| 1 | C1-C2-Si3-C4 -54°; C2-Si3-C5-C6 54°; Si3-C5-C6-O7 76°; C5-C6-O8-H34 178°; C2-Si3-C9-C10 -37° | 0.0 |
| 2 | C1-C2-Si3-C4 56°; C2-Si3-C5-C6 -82°; Si3-C5-C6-O7 78°; C5-C6-O8-H34 177°; C2-Si3-C9-C10 87° | 1.1 |
| 3 | C1-C2-Si3-C4 -55°; C2-Si3-C5-C6 44°; Si3-C5-C6-O7 -92°; C5-C6-O8-H34 180°; C2-Si3-C9-C10 -28° | 1.7 |
| 4 | C1-C2-Si3-C4 5°; C2-Si3-C5-C6 -178°; Si3-C5-C6-O7 27°; C5-C6-O8-H34 -180°; C2-Si3-C9-C10 -157° | 7.9 |
| 5 | C1-C2-Si3-C4 32°; C2-Si3-C5-C6 -177°; Si3-C5-C6-O7 10°; C5-C6-O8-H34 180°; C2-Si3-C9-C10 49° | 13.7 |